# Computed bond lengths and angles (isolated molecules, atoms numbered as in the SMILES, hydrogens last)

## CCCCc1cccc(NC(C)=O)c1

bond: length (Å)
C1-C2: 1.522
C2-C3: 1.522
C3-C4: 1.531
C4-C5: 1.505
C5:C6: 1.391
C6:C7: 1.392
C7:C8: 1.384
C8:C9: 1.398
C9-N10: 1.407
N10-C11: 1.369
C11-C12: 1.511
C11=O13: 1.215
C9:C14: 1.392
C14:C5: 1.397
C1-H15: 1.090
C1-H16: 1.089
C1-H17: 1.090
C2-H18: 1.094
C2-H19: 1.092
C3-H20: 1.093
C3-H21: 1.093
C4-H22: 1.092
C4-H23: 1.091
C6-H24: 1.082
C7-H25: 1.081
C8-H26: 1.083
N10-H27: 1.004
C12-H28: 1.086
C12-H29: 1.089
C12-H30: 1.088
C14-H31: 1.078

angle: value (degrees)
C1-C2-C3: 112.2
C2-C3-C4: 113.3
C3-C4-C5: 112.6
C4-C5-C6: 121.3
C4-C5-C14: 119.0
C6-C5-C14: 119.7
C5-C6-C7: 120.2
C6-C7-C8: 120.3
C7-C8-C9: 120.0
C8-C9-N10: 116.8
C8-C9-C14: 119.8
N10-C9-C14: 123.3
C9-N10-C11: 128.8
N10-C11-C12: 114.2

## CCCCc1cccc(O)c1

bond: length (Å)
C1-C2: 1.522
C2-C3: 1.522
C3-C4: 1.531
C4-C5: 1.505
C5:C6: 1.395
C6:C7: 1.390
C7:C8: 1.390
C8:C9: 1.391
C9-O10: 1.366
C9:C11: 1.389
C11:C5: 1.393
C1-H12: 1.089
C1-H13: 1.090
C1-H14: 1.090
C2-H15: 1.092
C2-H16: 1.094
C3-H17: 1.094
C3-H18: 1.093
C4-H19: 1.092
C4-H20: 1.092
C6-H21: 1.082
C7-H22: 1.081
C8-H23: 1.083
O10-H24: 0.959
C11-H25: 1.082

angle: value (degrees)
C1-C2-C3: 112.2
C2-C3-C4: 113.4
C3-C4-C5: 112.8
C4-C5-C6: 121.2
C4-C5-C11: 119.8
C6-C5-C11: 119.0
C5-C6-C7: 120.3
C6-C7-C8: 120.6
C7-C8-C9: 119.1
C8-C9-O10: 122.3
C8-C9-C11: 120.5
O10-C9-C11: 117.2
C9-C11-C5: 120.4

## CCCc1cccc(-c2ccccc2)c1

bond: length (Å)
C1-C2: 1.522
C2-C3: 1.532
C3-C4: 1.504
C4:C5: 1.396
C5:C6: 1.389
C6:C7: 1.390
C7:C8: 1.396
C8-C9: 1.479
C9:C10: 1.398
C10:C11: 1.389
C11:C12: 1.391
C12:C13: 1.391
C13:C14: 1.389
C8:C15: 1.398
C15:C4: 1.392
C14:C9: 1.397
C1-H16: 1.090
C1-H17: 1.091
C1-H18: 1.089
C2-H19: 1.092
C2-H20: 1.092
C3-H21: 1.092
C3-H22: 1.091
C5-H23: 1.083
C6-H24: 1.081
C7-H25: 1.081
C10-H26: 1.082
C11-H27: 1.081
C12-H28: 1.081
C13-H29: 1.081
C14-H30: 1.082
C15-H31: 1.083

angle: value (degrees)
C1-C2-C3: 112.9
C2-C3-C4: 112.6
C3-C4-C5: 120.3
C3-C4-C15: 121.1
C5-C4-C15: 118.6
C4-C5-C6: 120.5
C5-C6-C7: 120.3
C6-C7-C8: 120.3
C7-C8-C9: 120.9
C7-C8-C15: 118.6
C9-C8-C15: 120.5
C8-C9-C10: 120.7
C8-C9-C14: 120.8
C10-C9-C14: 118.5

## CCCc1cccc(C(=O)OC)c1

bond: length (Å)
C1-C2: 1.521
C2-C3: 1.529
C3-C4: 1.503
C4:C5: 1.396
C5:C6: 1.390
C6:C7: 1.389
C7:C8: 1.394
C8-C9: 1.486
C9=O10: 1.207
C9-O11: 1.343
O11-C12: 1.431
C8:C13: 1.393
C13:C4: 1.392
C1-H14: 1.089
C1-H15: 1.090
C1-H16: 1.090
C2-H17: 1.092
C2-H18: 1.092
C3-H19: 1.092
C3-H20: 1.092
C5-H21: 1.083
C6-H22: 1.081
C7-H23: 1.079
C12-H24: 1.087
C12-H25: 1.084
C12-H26: 1.087
C13-H27: 1.082

angle: value (degrees)
C1-C2-C3: 112.1
C2-C3-C4: 112.3
C3-C4-C5: 120.9
C3-C4-C13: 120.7
C5-C4-C13: 118.4
C4-C5-C6: 121.1
C5-C6-C7: 120.2
C6-C7-C8: 119.3
C7-C8-C9: 122.1
C7-C8-C13: 120.2
C9-C8-C13: 117.7
C8-C9-O10: 124.4
C8-C9-O11: 112.5
O10-C9-O11: 123.1

## CCCc1cccc(CN)c1

bond: length (Å)
C1-C2: 1.522
C2-C3: 1.532
C3-C4: 1.504
C4:C5: 1.396
C5:C6: 1.389
C6:C7: 1.391
C7:C8: 1.393
C8-C9: 1.508
C9-N10: 1.466
C8:C11: 1.395
C11:C4: 1.393
C1-H12: 1.089
C1-H13: 1.090
C1-H14: 1.091
C2-H15: 1.092
C2-H16: 1.092
C3-H17: 1.092
C3-H18: 1.092
C5-H19: 1.083
C6-H20: 1.081
C7-H21: 1.083
C9-H22: 1.090
C9-H23: 1.090
N10-H24: 1.013
N10-H25: 1.013
C11-H26: 1.085

angle: value (degrees)
C1-C2-C3: 112.8
C2-C3-C4: 112.8
C3-C4-C5: 120.3
C3-C4-C11: 121.3
C5-C4-C11: 118.4
C4-C5-C6: 120.7
C5-C6-C7: 120.1
C6-C7-C8: 120.3
C7-C8-C9: 120.7
C7-C8-C11: 118.7
C9-C8-C11: 120.5
C8-C9-N10: 114.8
C8-C11-C4: 121.8

## CCCc1cccc(Cc2ccccc2)c1

bond: length (Å)
C1-C2: 1.522
C2-C3: 1.532
C3-C4: 1.504
C4:C5: 1.398
C5:C6: 1.387
C6:C7: 1.394
C7:C8: 1.390
C8-C9: 1.509
C9-C10: 1.510
C10:C11: 1.397
C11:C12: 1.388
C12:C13: 1.393
C13:C14: 1.388
C14:C15: 1.393
C8:C16: 1.396
C16:C4: 1.390
C15:C10: 1.392
C1-H17: 1.090
C1-H18: 1.091
C1-H19: 1.089
C2-H20: 1.092
C2-H21: 1.092
C3-H22: 1.092
C3-H23: 1.092
C5-H24: 1.083
C6-H25: 1.081
C7-H26: 1.082
C9-H27: 1.091
C9-H28: 1.092
C11-H29: 1.083
C12-H30: 1.081
C13-H31: 1.081
C14-H32: 1.081
C15-H33: 1.083
C16-H34: 1.085

angle: value (degrees)
C1-C2-C3: 112.9
C2-C3-C4: 112.3
C3-C4-C5: 120.3
C3-C4-C16: 121.2
C5-C4-C16: 118.5
C4-C5-C6: 120.5
C5-C6-C7: 120.2
C6-C7-C8: 120.3
C7-C8-C9: 121.3
C7-C8-C16: 118.8
C9-C8-C16: 119.8
C8-C9-C10: 112.4
C9-C10-C11: 120.1
C9-C10-C15: 121.2